Conformers (computed, gas phase, atoms numbered as in the SMILES, hydrogens last, machine-learned potential, ±0.4 kJ/mol):

NC(=O)[C@H]1C[C@@H]2[C@H](S(N)(=O)=O)CCC[C@]2(/N=C\n2ncnn2)CN1

| conformer | shape | relative energy (kJ/mol) |
| --- | --- | --- |
| 1 | H25-N1-C2-O3 5°; N1-C2-C4-C5 24°; C6-C7-S8-N9 157°; C7-S8-N9-H32 128°; C14-C15-N16-C17 -64°; C2 on C4 axial; C7 on C6 equatorial; C14 on C15 axial; N16 on C15 equatorial; C5 on C6 axial; S8 on C7 equatorial; N16 on C15 axial; C23 on C15 equatorial | 0.00 |
| 2 | H25-N1-C2-O3 159°; N1-C2-C4-C5 26°; C6-C7-S8-N9 -86°; C7-S8-N9-H32 -110°; C14-C15-N16-C17 -179°; C2 on C4 axial; C7 on C6 equatorial; C14 on C15 axial; N16 on C15 equatorial; C5 on C6 axial; S8 on C7 equatorial; N16 on C15 axial; C23 on C15 equatorial | 8.20 |
| 3 | H25-N1-C2-O3 158°; N1-C2-C4-C5 28°; C6-C7-S8-N9 -88°; C7-S8-N9-H32 -109°; C14-C15-N16-C17 -177°; C2 on C4 axial; C7 on C6 equatorial; C14 on C15 axial; N16 on C15 equatorial; C5 on C6 axial; S8 on C7 equatorial; N16 on C15 axial; C23 on C15 equatorial | 8.42 |
| 4 | H25-N1-C2-O3 -167°; N1-C2-C4-C5 41°; C6-C7-S8-N9 58°; C7-S8-N9-H32 118°; C14-C15-N16-C17 -61°; C2 on C4 axial; C7 on C6 equatorial; C14 on C15 axial; N16 on C15 equatorial; C5 on C6 axial; S8 on C7 equatorial; N16 on C15 axial; C23 on C15 equatorial | 14.60 |

NC(=O)[C@H]1C[C@@H]2[C@H](S(N)(=O)=O)CCC[C@@]2(/N=C/n2ncnn2)CN1

| conformer | shape | relative energy (kJ/mol) |
| --- | --- | --- |
| 1 | H25-N1-C2-O3 1°; N1-C2-C4-C5 -160°; C6-C7-S8-N9 37°; C7-S8-N9-H32 -104°; C14-C15-N16-C17 10°; C2 on C4 axial; C7 on C6 equatorial; C14 on C15 equatorial; N16 on C15 axial; C5 on C6 equatorial; S8 on C7 axial; N16 on C15 axial; C23 on C15 equatorial; hydrogen bond N9-H···N22 2.24 Å | 0.00 |
| 2 | H25-N1-C2-O3 -176°; N1-C2-C4-C5 -160°; C6-C7-S8-N9 165°; C7-S8-N9-H32 -108°; C14-C15-N16-C17 3°; C2 on C4 axial; C7 on C6 equatorial; C14 on C15 equatorial; N16 on C15 axial; C5 on C6 equatorial; S8 on C7 axial; N16 on C15 axial; C23 on C15 equatorial | 3.73 |
| 3 | H25-N1-C2-O3 -9°; N1-C2-C4-C5 46°; C6-C7-S8-N9 -88°; C7-S8-N9-H32 -74°; C14-C15-N16-C17 130°; C2 on C4 axial; C7 on C6 equatorial; C14 on C15 equatorial; N16 on C15 axial; C5 on C6 equatorial; S8 on C7 axial; N16 on C15 axial; C23 on C15 equatorial; hydrogen bond N9-H···N22 2.24 Å | 3.73 |
| 4 | H25-N1-C2-O3 -8°; N1-C2-C4-C5 42°; C6-C7-S8-N9 16°; C7-S8-N9-H32 -101°; C14-C15-N16-C17 110°; C2 on C4 axial; C7 on C6 equatorial; C14 on C15 equatorial; N16 on C15 axial; C5 on C6 equatorial; S8 on C7 axial; N16 on C15 axial; C23 on C15 equatorial; hydrogen bond N9-H···N19 2.13 Å | 18.73 |
| 5 | H25-N1-C2-O3 -10°; N1-C2-C4-C5 42°; C6-C7-S8-N9 33°; C7-S8-N9-H32 -99°; C14-C15-N16-C17 40°; C2 on C4 axial; C7 on C6 equatorial; C14 on C15 equatorial; N16 on C15 axial; C5 on C6 equatorial; S8 on C7 axial; N16 on C15 axial; C23 on C15 equatorial; hydrogen bond N9-H···N19 2.26 Å | 18.98 |

CS[C@]1(N(C)C)C[C@H]([C@H](O)n2cnnn2)[C@](NO)(C(=O)O)C1

| conformer | shape | relative energy (kJ/mol) |
| --- | --- | --- |
| 1 | C1-S2-C3-N4 166°; S2-C3-N4-C5 -75°; C7-C8-C9-O10 -177°; C8-C9-O10-H36 -11°; C8-C9-N11-C12 87°; hydrogen bond O10-H···O18 1.88 Å | 0.00 |
| 2 | C1-S2-C3-N4 94°; S2-C3-N4-C5 -65°; C7-C8-C9-O10 -57°; C8-C9-O10-H36 -51°; C8-C9-N11-C12 -94°; hydrogen bond O10-H···O20 1.79 Å; hydrogen bond N17-H···N4 2.25 Å | 14.09 |
| 3 | C1-S2-C3-N4 -92°; S2-C3-N4-C5 58°; C7-C8-C9-O10 63°; C8-C9-O10-H36 169°; C8-C9-N11-C12 66° | 19.60 |
| 4 | C1-S2-C3-N4 166°; S2-C3-N4-C5 -77°; C7-C8-C9-O10 98°; C8-C9-O10-H36 -78°; C8-C9-N11-C12 -101°; hydrogen bond N17-H···N4 2.26 Å | 20.29 |
| 5 | C1-S2-C3-N4 -53°; S2-C3-N4-C5 -53°; C7-C8-C9-O10 179°; C8-C9-O10-H36 50°; C8-C9-N11-C12 82°; hydrogen bond O10-H···O18 1.84 Å | 28.16 |

C#CCCC(=O)/N=C/CN

| conformer | shape | relative energy (kJ/mol) |
| --- | --- | --- |
| 1 | C2-C3-C4-C5 179°; C3-C4-C5-O6 5°; C4-C5-N7-C8 133°; N7-C8-C9-N10 -3°; C8-C9-N10-H19 -59° | 0.00 |
| 2 | C2-C3-C4-C5 58°; C3-C4-C5-O6 -142°; C4-C5-N7-C8 -126°; N7-C8-C9-N10 3°; C8-C9-N10-H19 -56° | 0.56 |
| 3 | C2-C3-C4-C5 -69°; C3-C4-C5-O6 -25°; C4-C5-N7-C8 -130°; N7-C8-C9-N10 3°; C8-C9-N10-H19 58° | 1.42 |
| 4 | C2-C3-C4-C5 179°; C3-C4-C5-O6 -6°; C4-C5-N7-C8 -136°; N7-C8-C9-N10 -11°; C8-C9-N10-H19 33° | 3.64 |
| 5 | C2-C3-C4-C5 -180°; C3-C4-C5-O6 -103°; C4-C5-N7-C8 135°; N7-C8-C9-N10 -3°; C8-C9-N10-H19 -58° | 5.46 |

O=C1NC(=O)[C@H](c2ccc(C(F)(F)F)cc2)[C@H]1O

| conformer | shape | relative energy (kJ/mol) |
| --- | --- | --- |
| 1 | C4-C6-C7-C8 150°; C9-C10-C11-F12 37°; C6-C17-O18-H26 158° | 0.00 |
| 2 | C4-C6-C7-C8 146°; C9-C10-C11-F12 -35°; C6-C17-O18-H26 158° | 0.06 |
| 3 | C4-C6-C7-C8 -38°; C9-C10-C11-F12 -60°; C6-C17-O18-H26 159° | 0.11 |

C=C[C@]12CCNC[C@H]1CC[C@H](C=O)CC2

| conformer | shape | relative energy (kJ/mol) |
| --- | --- | --- |
| 1 | C1-C2-C3-C4 136°; C10-C11-C12-O13 -123°; C2 on C3 axial; C15 on C3 equatorial; C9 on C8 axial | 0.00 |
| 2 | C1-C2-C3-C4 -12°; C10-C11-C12-O13 -3°; C2 on C3 axial; C15 on C3 equatorial; C9 on C8 axial | 1.88 |
| 3 | C1-C2-C3-C4 -123°; C10-C11-C12-O13 -126°; C2 on C3 axial; C15 on C3 equatorial; C9 on C8 axial | 3.69 |
| 4 | C1-C2-C3-C4 146°; C10-C11-C12-O13 -126°; C2 on C3 axial; C15 on C3 equatorial; C9 on C8 axial | 10.36 |
| 5 | C1-C2-C3-C4 -17°; C10-C11-C12-O13 -4°; C2 on C3 axial; C15 on C3 equatorial; C9 on C8 axial | 10.46 |